# Electron affinities of radicals, computed (isolated molecules, 298.15 K, ±2 kJ/mol)

radical: anion, electron affinity (kJ/mol)
CS[CH]C(=O)OCc1ccccc1: CS[CH-]C(=O)OCc1ccccc1, 184
O=C=N[CH]C(=O)O: O=C=N[CH-]C(=O)O, 193
CSc1c[nH]c([O])n1: CSc1c[nH]c([O-])n1, 202
CSC1=C[N]C(O)=N1: CSc1c[n-]c(O)n1, 219
C#CCC(O)C=CC(=O)CC([CH2])=O: C#CCC(O)C=CC(=O)CC([CH2-])=O, 228
CCC(O)C([O])c1ccccc1: CCC(O)C([O-])c1ccccc1, 270
CCC([O])C(O)c1ccccc1: CCC([O-])C(O)c1ccccc1, 271
C#CCC([O])C=CC(=O)CC(C)=O: C#CCC([O-])C=CC(=O)CC(C)=O, 287
C#CCC(O)C=CC(=O)[CH]C(C)=O: C#CCC(O)C=CC(=O)[CH-]C(C)=O, 288
O=C[CH]C(=O)S: O=C[CH-]C(=O)S, 318
O=CCC(=O)[S]: O=CCC(=O)[S-], 319
[C]#CCC(O)C=CC(=O)CC(C)=O: [C-]#CCC(O)C=CC(=O)CC(C)=O, 344
[O]C(=O)CN=C=O: O=C=NCC(=O)[O-], 399